Geometry, calculated (isolated molecules, Å, at the energy minimum)

C=C[C@H](CC)S/C=C/CC(=O)O, C9H14O2S:

26
C=C[C@H](CC)S/C=C/CC(=O)O
H -2.4454 -2.4030 -1.7616
H -2.9904 -0.8171 -1.2632
H -1.0738 0.2294 2.8623
C -2.7527 -1.0862 -3.3562
H 3.6913 -0.3029 0.2963
O -2.0383 -0.8445 -4.2910
H -1.5508 2.0149 2.9231
H -4.2958 -1.0582 -4.4052
C -0.5371 -0.0994 -0.7141
H -1.2777 0.3156 -0.0384
C 1.1803 0.5574 1.3311
H 2.6126 1.0996 2.8016
O -4.0931 -1.2006 -3.4722
H -0.1388 -1.3320 -2.3679
H 3.3965 -1.0850 1.8454
C -2.3074 -1.3318 -1.9375
C -0.8671 1.2532 2.5777
H 0.9366 -0.4341 1.7189
S 1.1019 0.4719 -0.4963
C 3.6425 -0.1352 1.3703
H 4.6319 0.1650 1.7118
H 2.8691 1.8788 1.2532
H 0.3859 2.5890 1.5504
C 0.1966 1.5593 1.8352
C 2.6110 0.9267 1.7236
C -0.8878 -0.9309 -1.6973

Rotational constants (GHz): 1.648, 0.294, 0.262

C=C[C@H](CC)S/C=C\CC(=O)O, C9H14O2S:

26
C=C[C@H](CC)S/C=C\CC(=O)O
H -2.2984 1.6139 -2.1026
H 1.8723 -1.2912 1.2190
O 4.2795 0.2666 -0.0250
C 2.4875 -1.3222 0.3169
H -3.1166 0.4236 -3.2500
C 1.7685 -0.7230 -0.8459
H -2.0717 1.0208 2.5502
C 3.7947 -0.6352 0.6052
H 5.2222 -0.6850 1.8048
C -1.2805 1.3654 1.8833
H 2.3770 -0.3165 -1.6425
H -0.0198 -0.2303 -1.8419
C -2.0734 -0.1853 0.0281
C -1.7022 1.2366 0.4283
H -3.0544 -1.3116 -1.5732
H -1.0635 2.4035 2.1292
O 4.3956 -1.1699 1.6889
C -2.6585 -0.3292 -1.3440
H -0.3900 0.7733 2.0872
H 2.7136 -2.3795 0.1528
C -2.6884 0.6214 -2.2782
C 0.4382 -0.6690 -0.9637
S -0.6710 -1.3563 0.2018
H -2.5723 1.8699 0.2400
H -2.7863 -0.5878 0.7536
H -0.9024 1.5970 -0.2220

Rotational constants (GHz): 1.457, 0.353, 0.334